**Calculated enthalpies of isomers (gas phase, 298.15 K)**

**C12H13FO3S (±0.3 kcal/mol)**

isomer	enthalpy above the lowest of these (kcal/mol)
C=C[C@H](O/C=C\c1ccc(F)cc1)S(C)(=O)=O	0.0
C=C[C@H](O/C=C/c1ccc(F)cc1)S(C)(=O)=O	2.2

**C9H15F3N2O (±0.2 kcal/mol)**

isomer	enthalpy above the lowest of these (kcal/mol)
FC(F)(F)[C@]12NCCCC[C@H]1CNCO2	0.0
FC(F)(F)[C@]12NCCCC[C@@H]1CNCO2	2.5

**C7H11NO4 (±0.5 kcal/mol)**

isomer	enthalpy above the lowest of these (kcal/mol)
O=C(O)OC(=O)[C@H]1CCCCN1	0.0
O=C(OC[N+](=O)[O-])C1CCCC1	74.1

**C6H11FO4 (±0.5 kcal/mol)**

isomer	enthalpy above the lowest of these (kcal/mol)
O=C(O)C[C@H](O)[C@H](O)CCF	0.0
COC(=O)CC(F)(OC)OC	16.5
O=C(O)CCOCOCCF	18.9
COC(CF)(CC(=O)O)OC	20.4
COC(=O)COCOCCF	32.2

**C11H11NO (±0.2 kcal/mol)**

isomer	enthalpy above the lowest of these (kcal/mol)
CC#C[C@H](O)/C=C/c1ccncc1	0.0
CC#C[C@H](O)/C=C\c1ccncc1	2.0

**C10H15NO3 (±0.2 kcal/mol)**

isomer	enthalpy above the lowest of these (kcal/mol)
COC(=O)[C@]12CC[C@H](NC(C)=O)[C@H]1C2	0.0
COC(=O)[C@]12CC[C@@H](NC(C)=O)[C@H]1C2	0.1

**C10H17NO (±0.5 kcal/mol)**

isomer	enthalpy above the lowest of these (kcal/mol)
CC(C)N1C[C@H](C2CC2)CC1=O	0.0
CC(C)CC(=O)/N=C/C1CCC1	16.6

**C6H9NO2 (±0.19 kcal/mol)**

isomer	enthalpy above the lowest of these (kcal/mol)
CC(=O)/C=C/C=N/CO	0.0
CC(=O)/C=C\C=N\CO	2.5
CC(=O)/C=C/C=N\CO	3.7
CC(=O)/C=C\C=N/CO	6.6